**Calculated tautomers (gas phase, 298.15 K, ±0.016 to 0.03 eV)**

{"tautomer_a": "COC(=O)CCCO", "tautomer_b": "COC(O)=CCCO", "delta_h_a_to_b_ev": 1.050, "delta_g_a_to_b_ev": 1.065, "b_at_equilibrium": "<1"}
{"tautomer_a": "COP(=O)(O)OCOC(C)=O", "tautomer_b": "C=C(O)OCOP(=O)(O)OC", "delta_h_a_to_b_ev": 1.063, "delta_g_a_to_b_ev": 1.087, "b_at_equilibrium": "<1"}
{"tautomer_a": "CC(=O)OCC(C)CCl", "tautomer_b": "C=C(O)OCC(C)CCl", "delta_h_a_to_b_ev": 1.128, "delta_g_a_to_b_ev": 1.152, "b_at_equilibrium": "<1"}
{"tautomer_a": "O=[N+]([O-])CCc1cccc(Cc2ccccc2)c1", "tautomer_b": "[O-][N+](O)=CCc1cccc(Cc2ccccc2)c1", "delta_h_a_to_b_ev": 0.539, "delta_g_a_to_b_ev": 0.530, "b_at_equilibrium": "<1"}
{"tautomer_a": "CC(C)Nc1nnon1", "tautomer_b": "CC(C)N=c1nno[nH]1", "delta_h_a_to_b_ev": 1.064, "delta_g_a_to_b_ev": 1.060, "b_at_equilibrium": "<1"}
{"tautomer_a": "C=CCNC(=O)c1cccc(C(C)=O)c1", "tautomer_b": "C=CCN=C(O)c1cccc(C(=C)O)c1", "delta_h_a_to_b_ev": 1.109, "delta_g_a_to_b_ev": 1.156, "b_at_equilibrium": "<1"}
{"tautomer_a": "C=CCNC(=O)c1cccc(C(C)=O)c1", "tautomer_b": "C=CCNC(=O)c1cccc(C(=C)O)c1", "delta_h_a_to_b_ev": 0.545, "delta_g_a_to_b_ev": 0.571, "b_at_equilibrium": "<1"}
{"tautomer_a": "C=CCNC(=O)c1cccc(C(C)=O)c1", "tautomer_b": "C=CCN=C(O)c1cccc(C(C)=O)c1", "delta_h_a_to_b_ev": 0.567, "delta_g_a_to_b_ev": 0.591, "b_at_equilibrium": "<1"}